Geometry of CN1CS[C@H]2NC[C@H]3[C@@H](C(=O)O)CCC[C@]3([P@](C)CC(=O)O)C[C@H]21, C16H27N2O4PS (computed, isolated molecules, Å, at the energy minimum)

Rotational constants (GHz): 0.298, 0.182, 0.149

51
C16H27N2O4PS
C 0.24 4.48 0.46
N 1.01 3.26 0.25
C 1.88 3.36 -0.89
S 0.82 3.13 -2.38
C -0.19 1.92 -1.49
N 0.11 0.57 -1.95
C -0.95 -0.39 -1.66
C -1.24 -0.41 -0.17
C -2.36 -1.38 0.25
C -1.96 -2.85 0.25
O -2.01 -3.60 1.19
O -1.57 -3.24 -0.98
C -2.93 -0.95 1.61
C -1.92 -0.12 2.42
C -0.50 -0.63 2.21
C 0.01 -0.45 0.75
P 1.05 -2.01 0.51
C 2.42 -1.62 1.68
C 2.03 -1.79 -1.06
C 1.53 -2.64 -2.19
O 1.23 -3.80 -2.11
O 1.49 -1.97 -3.36
C 0.85 0.85 0.62
C 0.15 2.09 0.05
H 0.92 5.31 0.63
H -0.41 4.73 -0.39
H -0.38 4.36 1.35
H 2.63 2.57 -0.87
H 2.37 4.33 -0.94
H -1.24 2.18 -1.66
H 0.32 0.58 -2.94
H -0.63 -1.37 -2.02
H -1.89 -0.15 -2.18
H -1.70 0.56 0.04
H -3.13 -1.31 -0.51
H -1.19 -4.13 -0.90
H -3.84 -0.38 1.45
H -3.20 -1.84 2.18
H -2.18 -0.17 3.48
H -1.98 0.94 2.15
H 0.18 -0.14 2.90
H -0.51 -1.70 2.48
H 2.94 -0.69 1.44
H 3.14 -2.44 1.62
H 2.04 -1.58 2.69
H 3.03 -2.17 -0.82
H 2.11 -0.75 -1.38
H 1.19 -2.61 -4.02
H 1.73 0.67 0.00
H 1.21 1.13 1.61
H -0.77 2.27 0.60